# Bond dissociation enthalpies (calculated, gas phase, 298.15 K, ±0.5 kcal/mol)

## C#Cc1ccccc1C=NO

bond,radicals formed,bond dissociation enthalpy (kcal/mol)
C-C,[C]#C + ON=Cc1[c]cccc1,139.9
C-C,C#Cc1[c]cccc1 + [CH]=NO,113.2
N-O,C#Cc1ccccc1C=[N] + [OH] (hydroxyl radical),62.8
C-H,[C]#Cc1ccccc1C=NO + [H] (hydrogen atom),130.6
C-H,C#Cc1[c]cccc1C=NO + [H] (hydrogen atom),114.1
C-H,C#Cc1c[c]ccc1C=NO + [H] (hydrogen atom),113.1
C-H,C#Cc1cc[c]cc1C=NO + [H] (hydrogen atom),113.0
C-H,C#Cc1ccc[c]c1C=NO + [H] (hydrogen atom),114.0
C-H,C#Cc1ccccc1[C]=NO + [H] (hydrogen atom),103.8
O-H,C#Cc1ccccc1C=N[O] + [H] (hydrogen atom),82.8

## C#Cc1cccn1C

bond,radicals formed,bond dissociation enthalpy (kcal/mol)
C-C,[C]#C + Cn1[c]ccc1,148.7
C-N,C#CC1=CC=C[N]1 + [CH3] (methyl radical),77.7
C-H,[C]#Cc1cccn1C + [H] (hydrogen atom),119.9
C-H,C#Cc1[c]ccn1C + [H] (hydrogen atom),119.9
C-H,C#Cc1c[c]cn1C + [H] (hydrogen atom),119.6
C-H,C#Cc1cc[c]n1C + [H] (hydrogen atom),119.7
C-H,C#Cc1cccn1[CH2] + [H] (hydrogen atom),93.7

## C#Cc1cccnc1C(F)(F)[N+](=O)[O-]

bond,radicals formed,bond dissociation enthalpy (kcal/mol)
C-C,[C]#C + O=[N+]([O-])C(F)(F)c1[c]cccn1,138.3
C-C,C#Cc1[c]nccc1 + O=[N+]([O-])[C](F)F,101.8
C-F,C#Cc1cccnc1[C](F)[N+](=O)[O-] + [F] (fluorine atom),110.8
C-H,[C]#Cc1cccnc1C(F)(F)[N+](=O)[O-] + [H] (hydrogen atom),133.6
C-H,C#Cc1[c]ccnc1C(F)(F)[N+](=O)[O-] + [H] (hydrogen atom),114.3
C-H,C#Cc1c[c]cnc1C(F)(F)[N+](=O)[O-] + [H] (hydrogen atom),114.1
C-H,C#Cc1cc[c]nc1C(F)(F)[N+](=O)[O-] + [H] (hydrogen atom),108.9
C-N,C#Cc1cccnc1[C](F)F + O=[N+][O-],48.8

## C#Cc1cccnc1NO

bond,radicals formed,bond dissociation enthalpy (kcal/mol)
C-C,[C]#C + ONc1[c]cccn1,141.2
C-N,C#Cc1[c]nccc1 + [NH]O,86.1
N-O,C#Cc1cccnc1[NH] + [OH] (hydroxyl radical),54.4
C-H,[C]#Cc1cccnc1NO + [H] (hydrogen atom),123.5
C-H,C#Cc1[c]ccnc1NO + [H] (hydrogen atom),113.8
C-H,C#Cc1c[c]cnc1NO + [H] (hydrogen atom),115.1
C-H,C#Cc1cc[c]nc1NO + [H] (hydrogen atom),109.1
N-H,C#Cc1cccnc1[N]O + [H] (hydrogen atom),77.2
O-H,C#Cc1cccnc1N[O] + [H] (hydrogen atom),76.2

## C#Cc1ccnnc1

bond,radicals formed,bond dissociation enthalpy (kcal/mol)
C-C,[C]#C + [c]1ccnnc1,137.3
C-H,[C]#Cc1ccnnc1 + [H] (hydrogen atom),134.1
C-H,C#Cc1[c]cnnc1 + [H] (hydrogen atom),112.7
C-H,C#Cc1c[c]nnc1 + [H] (hydrogen atom),109.1
C-H,C#Cc1[c]nncc1 + [H] (hydrogen atom),109.6

## C#Cc1ccnnn1

bond,radicals formed,bond dissociation enthalpy (kcal/mol)
C-C,[C]#C + [c]1ccnnn1,132.1
C-H,[C]#Cc1ccnnn1 + [H] (hydrogen atom),134.2
C-H,C#Cc1[c]cnnn1 + [H] (hydrogen atom),112.1
C-H,C#Cc1c[c]nnn1 + [H] (hydrogen atom),107.7

## C#Cc1ccsn1

bond,radicals formed,bond dissociation enthalpy (kcal/mol)
C-C,[C]#C + [c]1ccsn1,136.4
C-H,[C]#Cc1ccsn1 + [H] (hydrogen atom),132.3
C-H,C#Cc1[c]csn1 + [H] (hydrogen atom),117.3
C-H,C#Cc1c[c]sn1 + [H] (hydrogen atom),117.2

## C#Cc1cn(CCCS(=O)(=O)c2cncc(C=NO)c2)nn1

bond,radicals formed,bond dissociation enthalpy (kcal/mol)
C-C,[C]#C + O=S(=O)(CCCn1c[c]nn1)c1cncc(C=NO)c1,145.5
C-N,C#CC1=C[N]N=N1 + [CH2]CCS(=O)(=O)c1cncc(C=NO)c1,93.6
C-C,C#Cc1cn([CH2])nn1 + [CH2]CS(=O)(=O)c1cncc(C=NO)c1,86.3
C-C,C#Cc1cn(C[CH2])nn1 + [CH2]S(=O)(=O)c1cncc(C=NO)c1,95.6
C-S,C#Cc1cn(CC[CH2])nn1 + O=[S](=O)c1cncc(C=NO)c1,74.3
C-S,C#Cc1cn(CCC[S](=O)=O)nn1 + ON=Cc1c[c]cnc1,81.5
C-C,C#Cc1cn(CCCS(=O)(=O)c2c[c]cnc2)nn1 + [CH]=NO,112.2
N-O,C#Cc1cn(CCCS(=O)(=O)c2cncc(C=[N])c2)nn1 + [OH] (hydroxyl radical),63.9
C-H,[C]#Cc1cn(CCCS(=O)(=O)c2cncc(C=NO)c2)nn1 + [H] (hydrogen atom),129.0
C-H,C#Cc1[c]n(CCCS(=O)(=O)c2cncc(C=NO)c2)nn1 + [H] (hydrogen atom),122.9
C-H,C#Cc1cn([CH]CCS(=O)(=O)c2cncc(C=NO)c2)nn1 + [H] (hydrogen atom),95.7
C-H,C#Cc1cn(C[CH]CS(=O)(=O)c2cncc(C=NO)c2)nn1 + [H] (hydrogen atom),98.9
C-H,C#Cc1cn(CC[CH]S(=O)(=O)c2cncc(C=NO)c2)nn1 + [H] (hydrogen atom),101.1
C-H,C#Cc1cn(CCCS(=O)(=O)c2[c]ncc(C=NO)c2)nn1 + [H] (hydrogen atom),109.0
C-H,C#Cc1cn(CCCS(=O)(=O)c2cn[c]c(C=NO)c2)nn1 + [H] (hydrogen atom),108.2
C-H,C#Cc1cn(CCCS(=O)(=O)c2cncc([C]=NO)c2)nn1 + [H] (hydrogen atom),104.3
O-H,C#Cc1cn(CCCS(=O)(=O)c2cncc(C=N[O])c2)nn1 + [H] (hydrogen atom),83.2
C-H,C#Cc1cn(CCCS(=O)(=O)c2[c]c(C=NO)cnc2)nn1 + [H] (hydrogen atom),113.9